## Computed conformers of C#C[C@H]1CCC=C1c1ccc(C)cc1 (gas phase, atoms numbered as in the SMILES, hydrogens last, from a machine-learned potential, ±0.4 kJ/mol)

| conformer | shape | relative energy (kJ/mol) |
| --- | --- | --- |
| 1 | C6-C7-C8-C9 -10° | 0.0 |
| 2 | C6-C7-C8-C9 -150° | 0.9 |